Computed positions (Å), relaxed positions (Å), forces (kcal/mol/Å, ±0.2) and work on the way back, half of force times distance (kcal/mol), distorted molecules. Atoms in the order of the SMILES, hydrogens last

C#CC/N=C/C=C/c1ccc(C#N)cc1

C1: at (0.659, -0.305, 6.221); relaxed (0.686, -0.291, 6.229); force (2.5, -20.5, 21.5); work (0.0)
C2: at (0.665, 0.523, 5.382); relaxed (0.638, 0.540, 5.359); force (-6.4, 44.4, -45.5); work (1.0)
C3: at (0.621, 1.529, 4.326); relaxed (0.602, 1.544, 4.296); force (14.4, 8.7, -27.9); work (0.3)
N4: at (-0.143, 1.036, 3.132); relaxed (-0.141, 1.048, 3.143); force (-0.3, 12.7, 40.8); work (0.3)
C5: at (0.521, 0.948, 2.070); relaxed (0.523, 0.921, 2.062); force (3.0, -29.9, -44.3); work (0.6)
C6: at (-0.112, 0.401, 0.823); relaxed (-0.114, 0.439, 0.849); force (11.3, 28.5, 34.8); work (1.0)
C7: at (0.576, 0.327, -0.315); relaxed (0.574, 0.299, -0.297); force (12.7, -6.0, 5.5); work (0.1)
C8: at (0.068, -0.152, -1.566); relaxed (0.045, -0.175, -1.576); force (-32.3, -22.7, -37.4); work (0.8)
C9: at (-1.278, -0.619, -1.774); relaxed (-1.279, -0.603, -1.737); force (25.8, 30.6, 85.6); work (1.8)
C10: at (-1.718, -1.045, -2.945); relaxed (-1.737, -1.044, -2.964); force (-38.1, -25.5, -77.1); work (1.1)
C11: at (-0.872, -1.052, -4.094); relaxed (-0.873, -1.067, -4.064); force (13.6, -0.4, 28.3); work (0.4)
C12: at (-1.351, -1.532, -5.341); relaxed (-1.347, -1.522, -5.338); force (26.1, 28.4, 67.2); work (0.3)
N13: at (-1.732, -1.839, -6.359); relaxed (-1.731, -1.887, -6.368); force (-29.1, -26.8, -76.5); work (1.0)
C14: at (0.462, -0.657, -3.929); relaxed (0.449, -0.647, -3.921); force (-24.0, -3.5, 0.2); work (0.1)
C15: at (0.892, -0.223, -2.682); relaxed (0.896, -0.208, -2.685); force (-3.1, 4.2, 3.9); work (0.0)
H16: at (0.719, -1.021, 6.959); relaxed (0.722, -1.022, 6.998); force (0.0, -22.3, 22.6); work (0.5)
H17: at (1.680, 1.796, 4.016); relaxed (1.627, 1.830, 4.035); force (-23.2, -5.7, 9.0); work (0.6)
H18: at (0.140, 2.458, 4.670); relaxed (0.090, 2.432, 4.666); force (2.4, -10.2, -0.4); work (0.1)
H19: at (1.602, 1.125, 1.995); relaxed (1.590, 1.164, 2.002); force (-1.8, 5.7, 2.6); work (0.1)
H20: at (-1.160, 0.189, 0.901); relaxed (-1.167, 0.205, 0.928); force (-7.0, -4.0, -0.2); work (0.0)
H21: at (1.639, 0.555, -0.306); relaxed (1.627, 0.560, -0.296); force (-2.3, 3.9, 0.9); work (0.0)
H22: at (-1.955, -0.613, -0.902); relaxed (-1.958, -0.594, -0.896); force (8.2, -0.9, -14.9); work (-0.1)
H23: at (-2.771, -1.384, -3.093); relaxed (-2.759, -1.374, -3.083); force (23.6, 7.2, 6.7); work (0.2)
H24: at (1.137, -0.665, -4.759); relaxed (1.113, -0.667, -4.772); force (5.0, -1.1, -6.7); work (0.0)
H25: at (1.897, 0.100, -2.580); relaxed (1.922, 0.118, -2.574); force (18.8, 4.9, 1.0); work (0.3)

Sum of the work: 10.6 kcal/mol. Energy above the relaxed shape: 10.6 kcal/mol

C=CC/C=C/C=C/C=C/Br

C1: at (1.452, 0.092, -4.443); relaxed (1.464, 0.145, -4.376); force (10.1, 93.0, 125.4); work (6.7)
C2: at (0.565, 0.256, -3.401); relaxed (0.565, 0.256, -3.401); force (21.1, -17.7, -44.5); work (0.0)
C3: at (0.719, 1.154, -2.207); relaxed (0.719, 1.154, -2.207); force (4.3, -0.3, -4.4); work (0.0)
C4: at (0.782, 0.372, -0.930); relaxed (0.782, 0.372, -0.930); force (0.8, -1.0, -1.0); work (0.0)
C5: at (-0.118, 0.462, 0.059); relaxed (-0.118, 0.462, 0.059); force (-0.9, 1.0, -0.1); work (0.0)
C6: at (-0.048, -0.308, 1.282); relaxed (-0.048, -0.308, 1.282); force (0.0, 0.1, 0.0); work (0.0)
C7: at (-0.949, -0.211, 2.279); relaxed (-0.949, -0.211, 2.279); force (0.7, -0.7, 0.5); work (0.0)
C8: at (-0.864, -0.986, 3.498); relaxed (-0.864, -0.986, 3.498); force (-0.1, 0.0, -0.4); work (0.0)
C9: at (-1.765, -0.877, 4.479); relaxed (-1.765, -0.877, 4.479); force (-0.2, 0.1, 0.3); work (0.0)
Br10: at (-1.662, -1.881, 6.064); relaxed (-1.662, -1.881, 6.064); force (0.0, 0.1, -0.2); work (0.0)
H11: at (1.313, -0.525, -5.210); relaxed (1.313, -0.525, -5.210); force (-13.6, -54.8, -67.1); work (0.0)
H12: at (2.376, 0.728, -4.366); relaxed (2.376, 0.728, -4.366); force (-20.0, -19.9, -10.7); work (0.0)
H13: at (-0.337, -0.345, -3.433); relaxed (-0.337, -0.345, -3.433); force (-2.4, 0.4, 2.8); work (0.0)
H14: at (-0.119, 1.853, -2.154); relaxed (-0.119, 1.853, -2.154); force (0.0, -0.6, -0.8); work (0.0)
H15: at (1.631, 1.745, -2.326); relaxed (1.631, 1.745, -2.326); force (0.3, 0.3, 0.2); work (0.0)
H16: at (1.610, -0.324, -0.828); relaxed (1.610, -0.324, -0.828); force (-0.3, 0.2, -0.1); work (0.0)
H17: at (-0.951, 1.153, -0.043); relaxed (-0.951, 1.153, -0.043); force (0.3, -0.4, 0.1); work (0.0)
H18: at (0.783, -0.997, 1.386); relaxed (0.783, -0.997, 1.386); force (0.2, -0.2, 0.1); work (0.0)
H19: at (-1.781, 0.476, 2.180); relaxed (-1.781, 0.476, 2.180); force (-0.6, 0.5, -0.2); work (0.0)
H20: at (-0.036, -1.676, 3.604); relaxed (-0.036, -1.676, 3.604); force (0.0, 0.0, 0.1); work (0.0)
H21: at (-2.614, -0.212, 4.443); relaxed (-2.614, -0.212, 4.443); force (0.2, -0.2, 0.0); work (0.0)

Sum of the work: 6.7 kcal/mol. Energy above the relaxed shape: 6.4 kcal/mol

O=C(CCCl)/N=C\Cl

O1: at (-1.726, 0.320, -0.594); relaxed (-1.726, 0.320, -0.594); force (6.1, -8.9, 3.8); work (0.0)
C2: at (-0.751, -0.319, -0.298); relaxed (-0.751, -0.319, -0.298); force (-1.6, 25.9, -14.8); work (0.0)
C3: at (0.665, 0.186, -0.391); relaxed (0.665, 0.186, -0.391); force (-0.8, -1.0, 3.5); work (0.0)
C4: at (0.699, 1.622, -0.865); relaxed (0.699, 1.622, -0.865); force (0.2, 0.8, -0.7); work (0.0)
Cl5: at (2.387, 2.193, -0.950); relaxed (2.387, 2.193, -0.950); force (-0.8, -0.8, 0.1); work (0.0)
N6: at (-0.847, -1.675, 0.094); relaxed (-0.847, -1.675, 0.094); force (-9.4, -6.2, 61.4); work (0.0)
C7: at (-1.010, -2.009, 1.289); relaxed (-1.010, -2.009, 1.289); force (3.5, 29.4, -15.8); work (0.0)
Cl8: at (-1.144, -0.571, 3.037); relaxed (-1.112, -0.903, 2.634); force (5.1, -43.3, -55.2); work (18.4)
H9: at (1.223, -0.464, -1.065); relaxed (1.223, -0.464, -1.065); force (0.2, -0.8, -0.6); work (0.0)
H10: at (1.130, 0.091, 0.593); relaxed (1.130, 0.091, 0.593); force (-0.4, -0.2, 0.2); work (0.0)
H11: at (0.169, 2.277, -0.183); relaxed (0.169, 2.277, -0.183); force (-0.1, -0.1, 0.3); work (0.0)
H12: at (0.271, 1.724, -1.856); relaxed (0.271, 1.724, -1.856); force (0.0, 0.0, 0.0); work (0.0)
H13: at (-1.098, -3.042, 1.595); relaxed (-1.098, -3.042, 1.595); force (-1.9, 5.3, 17.8); work (0.0)

Sum of the work: 18.4 kcal/mol. Energy above the relaxed shape: 28.5 kcal/mol

C=C(/C=C\Oc1ccccc1)B(O)O

C1: at (1.176, -3.293, 2.117); relaxed (1.220, -3.280, 2.131); force (130.7, 168.3, 16.4); work (4.1)
C2: at (0.981, -2.092, 1.372); relaxed (0.893, -2.187, 1.418); force (-117.2, -209.6, 25.0); work (15.7)
C3: at (1.664, -0.990, 1.540); relaxed (1.673, -0.958, 1.554); force (7.4, 126.1, -18.6); work (1.9)
C4: at (1.177, 0.217, 1.190); relaxed (1.210, 0.244, 1.205); force (-1.0, 20.4, -0.4); work (0.3)
O5: at (-0.139, 0.416, 0.767); relaxed (-0.096, 0.397, 0.817); force (27.8, -34.5, 46.2); work (2.1)
C6: at (-0.318, 1.284, -0.230); relaxed (-0.339, 1.269, -0.217); force (-20.4, 6.1, -9.4); work (0.1)
C7: at (0.622, 1.430, -1.208); relaxed (0.605, 1.538, -1.199); force (-7.8, 42.6, -8.5); work (2.3)
C8: at (0.251, 2.451, -2.134); relaxed (0.278, 2.421, -2.225); force (97.7, -35.9, -60.3); work (4.6)
C9: at (-0.946, 2.994, -2.266); relaxed (-0.977, 3.012, -2.277); force (-99.5, 50.1, 22.4); work (1.9)
C10: at (-1.967, 2.773, -1.231); relaxed (-1.917, 2.717, -1.294); force (85.2, -19.7, -41.9); work (4.0)
C11: at (-1.600, 1.931, -0.237); relaxed (-1.604, 1.847, -0.259); force (16.8, -17.9, 10.6); work (0.6)
B12: at (-0.281, -2.249, 0.421); relaxed (-0.281, -2.263, 0.369); force (-0.3, 11.6, -51.7); work (1.3)
O13: at (-1.553, -2.746, 0.708); relaxed (-1.531, -2.708, 0.699); force (39.4, 17.8, -41.2); work (1.0)
O14: at (0.010, -1.948, -0.924); relaxed (-0.022, -1.961, -0.930); force (-51.5, -12.1, 3.5); work (0.9)
H15: at (0.701, -4.140, 2.080); relaxed (0.672, -4.208, 2.031); force (-67.3, -99.4, -13.6); work (4.7)
H16: at (2.133, -3.286, 2.822); relaxed (2.054, -3.281, 2.823); force (-47.7, -3.9, -31.7); work (1.9)
H17: at (2.589, -1.002, 1.952); relaxed (2.666, -1.007, 1.982); force (63.1, 1.4, 30.0); work (2.9)
H18: at (1.773, 1.130, 1.314); relaxed (1.786, 1.158, 1.268); force (-10.3, -7.0, -3.8); work (-0.1)
H19: at (1.612, 0.950, -1.224); relaxed (1.565, 1.044, -1.177); force (-19.0, 4.7, 1.1); work (0.7)
H20: at (1.004, 2.656, -2.975); relaxed (1.010, 2.633, -2.992); force (-24.7, -4.6, 31.5); work (-0.3)
H21: at (-1.226, 3.729, -3.054); relaxed (-1.224, 3.693, -3.078); force (14.5, -18.0, 12.1); work (0.2)
H22: at (-2.913, 3.166, -1.301); relaxed (-2.898, 3.170, -1.328); force (-43.0, 22.4, -2.4); work (-0.2)
H23: at (-2.283, 1.692, 0.556); relaxed (-2.316, 1.608, 0.517); force (-1.3, -3.5, 7.4); work (0.0)
H24: at (-1.605, -2.837, 1.626); relaxed (-1.621, -2.863, 1.639); force (-10.8, -8.2, 49.6); work (0.5)
H25: at (-0.818, -2.034, -1.493); relaxed (-0.806, -2.042, -1.476); force (39.4, 2.9, 27.5); work (0.5)

Sum of the work: 51.3 kcal/mol. Energy above the relaxed shape: 49.6 kcal/mol